Enthalpies of isomers, calculated (gas phase, 298.15 K)

C9H14F3NO2 (±0.03 eV)

isomer: ΔH relative to the lowest isomer listed (eV)
CO/C(CC1CCC1)=N/COC(F)(F)F: 1.027
CO/C(COC(F)(F)F)=N/CC1CCC1: 1.253
CO[C@@H]1C[C@]2(OC(F)(F)F)CCC[C@@H]2N1: 0.000

C4H10O2S (±0.014 eV)

CSC[C@@H](O)CO: 0.065
COCCOCS: 1.046
CCCS(C)(=O)=O: 0.000
CSCOCCO: 0.579
COCC[S@@](C)=O: 1.168
C[C@@H](CO)[S@@](C)=O: 0.575
CCOC[S@@](C)=O: 1.124
CCOCOCS: 0.625

C5H8N2O3 (±0.009 eV)

NC(=O)[C@@H]1C[C@@H](N)C(=O)O1: 0.002
NC(=O)[C@@H]1C[C@H](N)C(=O)O1: 0.000

C14H16O2 (±0.011 eV)

COC[C@H]1C=C[C@@H](Oc2ccccc2)C=C1: 0.001
COC[C@H]1C=C[C@H](Oc2ccccc2)C=C1: 0.000

C13H22N2O2 (±0.012 eV)

NC(=O)C1CCN(/C=C\[C@@H]2CCCCO2)CC1: 0.113
NC(=O)C1CCN(/C=C/[C@@H]2CCCCO2)CC1: 0.000

C8H13NO2 (±0.009 eV)

CC(C)[C@@H]1C(=O)NC(=O)[C@@H]1C: 0.066
CC(C)[C@@H]1C(=O)NC(=O)[C@H]1C: 0.000

C16H16O (±0.03 eV)

CC(=O)c1cccc(CCc2ccccc2)c1: 0.000
c1ccc(CCc2cccc([C@@H]3CO3)c2)cc1: 1.306
C#Cc1oc(C(C)C)cc1Cc1ccccc1: 2.284
COc1ccc(/C=C/c2ccc(C)cc2)cc1: 0.927
C(=C\OCc1ccccc1)/Cc1ccccc1: 1.233
c1ccc(C[C@@H]2C[C@H]2Oc2ccccc2)cc1: 1.461
CO/C=C/c1cccc(Cc2ccccc2)c1: 1.137
C=C[C@@H]1C[C@H]1COc1ccc2ccccc2c1: 1.814
O=C(c1cccc2ccccc12)C1CCCC1: 0.049
Cc1ccc(/C=C/[C@@H]2C[C@@H]2c2ccco2)cc1: 2.067
c1ccc(O[C@@H](c2ccccc2)C2CC2)cc1: 1.452
Cc1cccc(C(=O)CCc2ccccc2)c1: 0.078

C15H25N3O3P2 (±0.014 eV)

CC(=O)N[C@@H]1CC[C@@]2(Oc3cnoc3)N[C@H]([P@](C)CP(C)C)[C@@H]12: 0.045
CC(=O)N[C@@H]1CC[C@]2(Oc3cnoc3)N[C@@H]([P@@](C)CP(C)C)[C@@H]12: 1.168
CC(=O)N[C@@H]1CC[C@@]2(Oc3cnoc3)N[C@H]([P@@](C)CP(C)C)[C@@H]12: 0.000
CC(=O)N[C@@H]1CC[C@@]2(Oc3cnoc3)N[C@@H]([P@](C)CP(C)C)[C@H]12: 1.016